Computed conformers (isolated molecules, atoms numbered as in the SMILES, hydrogens last, ±0.4 kJ/mol)

C=C(C)[C@@H]1N[C@@H]1COC:

conformer: shape | relative energy (kJ/mol)
1: C1-C2-C4-N5 -14°; N5-C6-C7-O8 -158°; C6-C7-O8-C9 180° | 0.0
2: C1-C2-C4-N5 -11°; N5-C6-C7-O8 89°; C6-C7-O8-C9 -177° | 5.2
3: C1-C2-C4-N5 -20°; N5-C6-C7-O8 -160°; C6-C7-O8-C9 -178° | 6.8
4: C1-C2-C4-N5 122°; N5-C6-C7-O8 -162°; C6-C7-O8-C9 178° | 6.9
5: C1-C2-C4-N5 139°; N5-C6-C7-O8 92°; C6-C7-O8-C9 -177° | 11.1

CO[C@@](O)(Cc1ccncc1)C(=O)O:

1: C1-O2-C3-O4 57°; O2-C3-O4-H18 -113°; O2-C3-C5-C6 172°; C3-C5-C6-C7 75°; O2-C3-C12-O13 117°; hydrogen bond O4-H···O13 2.02 Å | 0.0
2: C1-O2-C3-O4 52°; O2-C3-O4-H18 -129°; O2-C3-C5-C6 57°; C3-C5-C6-C7 101°; O2-C3-C12-O13 141°; hydrogen bond O4-H···O13 2.04 Å; hydrogen bond O14-H···O2 2.23 Å | 4.2
3: C1-O2-C3-O4 -60°; O2-C3-O4-H18 -89°; O2-C3-C5-C6 167°; C3-C5-C6-C7 75°; O2-C3-C12-O13 108°; hydrogen bond O4-H···O13 2.09 Å | 5.0
4: C1-O2-C3-O4 51°; O2-C3-O4-H18 -129°; O2-C3-C5-C6 175°; C3-C5-C6-C7 84°; O2-C3-C12-O13 138°; hydrogen bond O4-H···O13 2.06 Å; hydrogen bond O14-H···O2 2.17 Å | 5.5
5: C1-O2-C3-O4 55°; O2-C3-O4-H18 -111°; O2-C3-C5-C6 -64°; C3-C5-C6-C7 -87°; O2-C3-C12-O13 117°; hydrogen bond O4-H···O13 2.03 Å | 5.6